**Computed enthalpies of isomers of C18H19NO (gas phase, 298.15 K, ±4 kJ/mol)**

isomer: enthalpy above the lowest of these (kJ/mol)
- O=C(Cc1ccccc1)[C@H]1CCc2cccnc2CC1: 23.8
- O=C(N[C@]12CCC[C@H]1CC2)c1cccc2ccccc12: 19.7
- C[C@H](CC(=O)c1ccccn1)c1ccc2c(c1)CCC2: 17.2
- O[C@H](c1ccc2c(n1)CCC2)c1cccc2c1CCC2: 0.0